## Conformers (calculated, isolated molecules, atoms numbered as in the SMILES, hydrogens last, machine-learned potential, ±0.1 kcal/mol)

### N#C[C@@]1(/C=N\[C@@H]2C[C@@H]3C[C@]3(Cl)[C@@H]2O)CC[C@@H](OC(F)(F)F)CO1

conformer: shape | ΔE (kcal/mol)
1: C2-C3-C4-N5 -69°; C4-N5-C6-C7 -103°; C10-C12-O13-H32 -146°; C15-C16-O17-C18 -137°; C16-O17-C18-F19 -176°; C2 on C3 axial; C4 on C3 equatorial; O17 on C16 equatorial; hydrogen bond O13-H···N5 2.10 Å | 0.00
2: C2-C3-C4-N5 -68°; C4-N5-C6-C7 -102°; C10-C12-O13-H32 -147°; C15-C16-O17-C18 -130°; C16-O17-C18-F19 -178°; C2 on C3 axial; C4 on C3 equatorial; O17 on C16 equatorial; hydrogen bond O13-H···N5 2.10 Å | 0.02
3: C2-C3-C4-N5 -69°; C4-N5-C6-C7 -102°; C10-C12-O13-H32 -147°; C15-C16-O17-C18 -111°; C16-O17-C18-F19 -62°; C2 on C3 axial; C4 on C3 equatorial; O17 on C16 equatorial; hydrogen bond O13-H···N5 2.10 Å | 0.08
4: C2-C3-C4-N5 -170°; C4-N5-C6-C7 -115°; C10-C12-O13-H32 -145°; C15-C16-O17-C18 -104°; C16-O17-C18-F19 57°; C2 on C3 axial; C4 on C3 equatorial; O17 on C16 equatorial; hydrogen bond O13-H···N5 2.11 Å | 1.54
5: C2-C3-C4-N5 -42°; C4-N5-C6-C7 -77°; C10-C12-O13-H32 -152°; C15-C16-O17-C18 -135°; C16-O17-C18-F19 63°; C2 on C3 axial; C4 on C3 equatorial; O17 on C16 equatorial; hydrogen bond O13-H···N5 2.09 Å | 1.82

### C[C@@H]1N[C@@H]2C[C@H](S)[C@H](C(F)(F)F)CC[C@@H]2[C@H]1CCC(F)(F)F

1: C5-C6-S7-H32 168°; C6-C8-C9-F10 43°; C15-C16-C17-C18 -63°; C16-C17-C18-C19 -175°; C17-C18-C19-F20 -179° | 0.00
2: C5-C6-S7-H32 168°; C6-C8-C9-F10 -76°; C15-C16-C17-C18 -166°; C16-C17-C18-C19 171°; C17-C18-C19-F20 -61° | 0.74
3: C5-C6-S7-H32 168°; C6-C8-C9-F10 45°; C15-C16-C17-C18 -171°; C16-C17-C18-C19 64°; C17-C18-C19-F20 169° | 1.35
4: C5-C6-S7-H32 -60°; C6-C8-C9-F10 41°; C15-C16-C17-C18 67°; C16-C17-C18-C19 -178°; C17-C18-C19-F20 -180° | 1.96
5: C5-C6-S7-H32 168°; C6-C8-C9-F10 -78°; C15-C16-C17-C18 -73°; C16-C17-C18-C19 106°; C17-C18-C19-F20 180° | 2.36

### C[C@@H]1N[C@@H]2C[C@H](S)[C@H](C(F)(F)F)CC[C@H]2[C@@H]1CCC(F)(F)F

1: C5-C6-S7-H32 174°; C6-C8-C9-F10 52°; C15-C16-C17-C18 63°; C16-C17-C18-C19 178°; C17-C18-C19-F20 60° | 0.00
2: C5-C6-S7-H32 167°; C6-C8-C9-F10 42°; C15-C16-C17-C18 179°; C16-C17-C18-C19 -69°; C17-C18-C19-F20 -171° | 1.44
3: C5-C6-S7-H32 166°; C6-C8-C9-F10 42°; C15-C16-C17-C18 -60°; C16-C17-C18-C19 124°; C17-C18-C19-F20 -61° | 1.67
4: C5-C6-S7-H32 41°; C6-C8-C9-F10 45°; C15-C16-C17-C18 175°; C16-C17-C18-C19 179°; C17-C18-C19-F20 180° | 1.85
5: C5-C6-S7-H32 70°; C6-C8-C9-F10 50°; C15-C16-C17-C18 61°; C16-C17-C18-C19 74°; C17-C18-C19-F20 -67° | 1.90

### C[C@@H]1N[C@H]2C[C@@H](S)[C@@H](C(F)(F)F)CC[C@H]2[C@@H]1CCC(F)(F)F

1: C5-C6-S7-H32 -165°; C6-C8-C9-F10 80°; C15-C16-C17-C18 178°; C16-C17-C18-C19 -179°; C17-C18-C19-F20 60° | 0.00
2: C5-C6-S7-H32 -166°; C6-C8-C9-F10 79°; C15-C16-C17-C18 -178°; C16-C17-C18-C19 -67°; C17-C18-C19-F20 70° | 1.28
3: C5-C6-S7-H32 -166°; C6-C8-C9-F10 -42°; C15-C16-C17-C18 -38°; C16-C17-C18-C19 -173°; C17-C18-C19-F20 -178° | 2.82
4: C5-C6-S7-H32 60°; C6-C8-C9-F10 -165°; C15-C16-C17-C18 63°; C16-C17-C18-C19 178°; C17-C18-C19-F20 179° | 2.92
5: C5-C6-S7-H32 61°; C6-C8-C9-F10 59°; C15-C16-C17-C18 -179°; C16-C17-C18-C19 -65°; C17-C18-C19-F20 -50° | 3.08